Effects of one substituent, computed (isolated molecules, 298.15 K, from a machine-learned potential, ±0.6 kcal/mol)

Bond dissociation enthalpy

substituent,molecule,product,bond dissociation enthalpy (kcal/mol)
nitro,C=CCCC[N+](=O)[O-],[CH2]CC=C + [CH2][N+](=O)[O-],91.6
tert-butyl,C=CCCCC(C)(C)C,[CH2]CC=C + [CH2]C(C)(C)C,89.0
methoxy,C=CCCCOC,[CH2]CC=C + [CH2]OC,87.1
2-hydroxyethyl,C=CCCCCCO,[CH2]CC=C + [CH2]CCO,89.1
acetoxy,C=CCCCOC(C)=O,[CH2]CC=C + [CH2]OC(C)=O,89.9
trifluoromethyl,C=CCCCC(F)(F)F,[CH2]CC=C + [CH2]C(F)(F)F,93.5
methylsulfonyl,C=CCCCS(C)(=O)=O,[CH2]CC=C + [CH2]S(C)(=O)=O,93.3
cyanomethyl,C=CCCCCC#N,[CH2]CC=C + [CH2]CC#N,91.2
dimethylamino,C=CCCCN(C)C,[CH2]CC=C + [CH2]N(C)C,81.4
phenyl,C=CCCCc1ccccc1,[CH2]CC=C + [CH2]c1ccccc1,78.0
methoxycarbonyl,C=CCCCC(=O)OC,[CH2]CC=C + [CH2]C(=O)OC,86.6
carboxymethyl,C=CCCCCC(=O)O,[CH2]CC=C + [CH2]CC(=O)O,89.6
allyl,C=CCCCCC=C,[CH2]CC=C + [CH2]CC=C,89.4
acetamido,C=CCCCNC(C)=O,[CH2]CC=C + [CH2]NC(C)=O,84.0
hydroxymethyl,C=CCCCCO,[CH2]CC=C + [CH2]CO,89.4
amino,C=CCCCN,[CH2]CC=C + [CH2]N,82.2
H,C=CCCC,[CH2]CC=C + [CH3],89.7
isopropyl,C=CCCCC(C)C,[CH2]CC=C + [CH2]C(C)C,88.9
vinyl,C=CCCCC=C,[CH2]C=C + [CH2]CC=C,75.1
methoxymethyl,C=CCCCCOC,[CH2]CC=C + [CH2]COC,90.2
2-oxopropyl,C=CCCCCC(C)=O,[CH2]CC=C + [CH2]CC(C)=O,89.4
ethynyl,C#CCCCC=C,C#C[CH2] + [CH2]CC=C,79.2

substituent,molecule,product,bond dissociation enthalpy (kcal/mol)
methoxy,COc1cccc(C(=O)OCC2CC2)c1,COc1[c]c(C(=O)OCC2CC2)ccc1 + [H],113.8
carbamoyl,NC(=O)c1cccc(C(=O)OCC2CC2)c1,NC(=O)c1[c]c(C(=O)OCC2CC2)ccc1 + [H],111.9
carboxy,O=C(O)c1cccc(C(=O)OCC2CC2)c1,O=C(O)c1[c]c(C(=O)OCC2CC2)ccc1 + [H],114.9
fluoro,O=C(OCC1CC1)c1cccc(F)c1,O=C(OCC1CC1)c1[c]c(F)ccc1 + [H],116.3
nitro,O=C(OCC1CC1)c1cccc([N+](=O)[O-])c1,O=C(OCC1CC1)c1[c]c([N+](=O)[O-])ccc1 + [H],116.6
trifluoromethyl,O=C(OCC1CC1)c1cccc(C(F)(F)F)c1,O=C(OCC1CC1)c1[c]c(C(F)(F)F)ccc1 + [H],115.2
hydroxymethyl,O=C(OCC1CC1)c1cccc(CO)c1,O=C(OCC1CC1)c1[c]c(CO)ccc1 + [H],113.7
chloro,O=C(OCC1CC1)c1cccc(Cl)c1,O=C(OCC1CC1)c1[c]c(Cl)ccc1 + [H],115.5
vinyl,C=Cc1cccc(C(=O)OCC2CC2)c1,C=Cc1[c]c(C(=O)OCC2CC2)ccc1 + [H],113.1
amino,Nc1cccc(C(=O)OCC2CC2)c1,Nc1[c]c(C(=O)OCC2CC2)ccc1 + [H],114.4
aminomethyl,NCc1cccc(C(=O)OCC2CC2)c1,NCc1[c]c(C(=O)OCC2CC2)ccc1 + [H],113.6
tert-butyl,CC(C)(C)c1cccc(C(=O)OCC2CC2)c1,CC(C)(C)c1[c]c(C(=O)OCC2CC2)ccc1 + [H],112.3
ethyl,CCc1cccc(C(=O)OCC2CC2)c1,CCc1[c]c(C(=O)OCC2CC2)ccc1 + [H],113.5
mercapto,O=C(OCC1CC1)c1cccc(S)c1,O=C(OCC1CC1)c1[c]c(S)ccc1 + [H],113.8
ethynyl,C#Cc1cccc(C(=O)OCC2CC2)c1,C#Cc1[c]c(C(=O)OCC2CC2)ccc1 + [H],115.0
methylsulfonyl,CS(=O)(=O)c1cccc(C(=O)OCC2CC2)c1,CS(=O)(=O)c1[c]c(C(=O)OCC2CC2)ccc1 + [H],115.2
methyl,Cc1cccc(C(=O)OCC2CC2)c1,Cc1[c]c(C(=O)OCC2CC2)ccc1 + [H],113.5
cyano,N#Cc1cccc(C(=O)OCC2CC2)c1,N#Cc1[c]c(C(=O)OCC2CC2)ccc1 + [H],115.5
methylthio,CSc1cccc(C(=O)OCC2CC2)c1,CSc1[c]c(C(=O)OCC2CC2)ccc1 + [H],114.2
cyclopropyl,O=C(OCC1CC1)c1cccc(C2CC2)c1,O=C(OCC1CC1)c1[c]c(C2CC2)ccc1 + [H],113.9
dimethylamino,CN(C)c1cccc(C(=O)OCC2CC2)c1,CN(C)c1[c]c(C(=O)OCC2CC2)ccc1 + [H],112.4
isopropyl,CC(C)c1cccc(C(=O)OCC2CC2)c1,CC(C)c1[c]c(C(=O)OCC2CC2)ccc1 + [H],112.9
methoxycarbonyl,COC(=O)c1cccc(C(=O)OCC2CC2)c1,COC(=O)c1[c]c(C(=O)OCC2CC2)ccc1 + [H],114.7
H,O=C(OCC1CC1)c1ccccc1,O=C(OCC1CC1)c1[c]cccc1 + [H],113.6
acetoxy,CC(=O)Oc1cccc(C(=O)OCC2CC2)c1,CC(=O)Oc1[c]c(C(=O)OCC2CC2)ccc1 + [H],114.7
formyl,O=Cc1cccc(C(=O)OCC2CC2)c1,O=Cc1[c]c(C(=O)OCC2CC2)ccc1 + [H],114.4
hydroxy,O=C(OCC1CC1)c1cccc(O)c1,O=C(OCC1CC1)c1[c]c(O)ccc1 + [H],114.6
bromo,O=C(OCC1CC1)c1cccc(Br)c1,O=C(OCC1CC1)c1[c]c(Br)ccc1 + [H],115.0
acetamido,CC(=O)Nc1cccc(C(=O)OCC2CC2)c1,CC(=O)Nc1[c]c(C(=O)OCC2CC2)ccc1 + [H],114.3
acetyl,CC(=O)c1cccc(C(=O)OCC2CC2)c1,CC(=O)c1[c]c(C(=O)OCC2CC2)ccc1 + [H],113.0

Deprotonation enthalpy

substituent,molecule,product,deprotonation enthalpy (kcal/mol)
formyl,O=CC(O)NC(=O)c1ccccc1,O=C[C-](O)NC(=O)c1ccccc1,351.0
acetyl,CC(=O)C(O)NC(=O)c1ccccc1,CC(=O)[C-](O)NC(=O)c1ccccc1,354.6
cyano,N#CC(O)NC(=O)c1ccccc1,N#C[C-](O)NC(=O)c1ccccc1,363.1
nitro,O=C(NC(O)[N+](=O)[O-])c1ccccc1,O=C(N[C-](O)[N+](=O)[O-])c1ccccc1,343.6
methylsulfonyl,CS(=O)(=O)C(O)NC(=O)c1ccccc1,CS(=O)(=O)[C-](O)NC(=O)c1ccccc1,362.4
methoxycarbonyl,COC(=O)C(O)NC(=O)c1ccccc1,COC(=O)[C-](O)NC(=O)c1ccccc1,359.3
carbamoyl,NC(=O)C(O)NC(=O)c1ccccc1,NC(=O)[C-](O)NC(=O)c1ccccc1,365.4
carboxy,O=C(NC(O)C(=O)O)c1ccccc1,O=C(N[C-](O)C(=O)O)c1ccccc1,360.3